# Enthalpies of isomers of C10H9NO5 (computed, isolated molecules, 298.15 K, ±1.1 kJ/mol)

isomer,ΔH relative to the lowest isomer listed (kJ/mol)
O=C(/C=C/[N+](=O)[O-])OCOc1ccccc1,0.0
O=C(/C=C\[N+](=O)[O-])OCOc1ccccc1,16.3